Bond strengths, calculated (gas phase, 298.15 K, machine-learned potential, ±0.5 kcal/mol)

**CN(C)c1csc(N(C)C)n1**

| bond | radicals formed | bond dissociation enthalpy (kcal/mol) |
| --- | --- | --- |
| C-H | CN(C)c1[c]sc(N(C)C)n1 + [H] | 106.7 |
| C-N | C[N]C + CN(C)c1n[c]cs1 | 99.5 |
| C-N | CN(C)c1cs[c]n1 + C[N]C | 99.5 |
| C-H | [CH2]N(C)c1csc(N(C)C)n1 + [H] | 91.6 |
| C-H | [CH2]N(C)c1nc(N(C)C)cs1 + [H] | 91.3 |
| C-N | [CH3] + C[N]c1csc(N(C)C)n1 | 67.1 |
| C-N | C[N]c1nc(N(C)C)cs1 + [CH3] | 65.7 |

**CN(C)c1csc(N)n1**

| bond | radicals formed | bond dissociation enthalpy (kcal/mol) |
| --- | --- | --- |
| C-H | CN(C)c1[c]sc(N)n1 + [H] | 107.1 |
| C-N | CN(C)c1cs[c]n1 + [NH2] | 105.5 |
| C-N | C[N]C + Nc1n[c]cs1 | 99.8 |
| C-H | [CH2]N(C)c1csc(N)n1 + [H] | 91.7 |
| N-H | CN(C)c1csc([NH])n1 + [H] | 82.7 |
| C-N | [CH3] + C[N]c1csc(N)n1 | 67.2 |

**CN(C)c1csc([N+](=O)[O-])n1**

| bond | radicals formed | bond dissociation enthalpy (kcal/mol) |
| --- | --- | --- |
| C-H | CN(C)c1[c]sc([N+](=O)[O-])n1 + [H] | 118.4 |
| C-N | C[N]C + O=[N+]([O-])c1n[c]cs1 | 102.1 |
| C-H | [CH2]N(C)c1csc([N+](=O)[O-])n1 + [H] | 91.9 |
| C-N | [CH3] + C[N]c1csc([N+](=O)[O-])n1 | 72.2 |
| C-N | CN(C)c1cs[c]n1 + O=[N+][O-] | 66.4 |

**CN(C)c1cscn1**

| bond | radicals formed | bond dissociation enthalpy (kcal/mol) |
| --- | --- | --- |
| C-H | CN(C)c1[c]scn1 + [H] | 118.8 |
| C-H | CN(C)c1cs[c]n1 + [H] | 111.4 |
| C-N | C[N]C + [c]1cscn1 | 99.9 |
| C-H | [CH2]N(C)c1cscn1 + [H] | 91.6 |
| C-N | [CH3] + C[N]c1cscn1 | 70.4 |